**Computed conformers (gas phase, atoms numbered as in the SMILES, hydrogens last, ±0.4 kJ/mol)**

CN(C)CCOc1ncc(N)nc1CO:

| conformer | shape | energy above the lowest (kJ/mol) |
| --- | --- | --- |
| 1 | C1-N2-C4-C5 66°; N2-C4-C5-O6 -86°; C4-C5-O6-C7 180°; C5-O6-C7-N8 -1°; C9-C10-N11-H27 -29°; hydrogen bond O15-H···N12 2.02 Å | 0.0 |
| 2 | C1-N2-C4-C5 176°; N2-C4-C5-O6 -42°; C4-C5-O6-C7 -67°; C5-O6-C7-N8 -15°; C9-C10-N11-H27 -161°; hydrogen bond O15-H···N12 2.02 Å | 0.1 |
| 3 | C1-N2-C4-C5 -163°; N2-C4-C5-O6 179°; C4-C5-O6-C7 178°; C5-O6-C7-N8 1°; C9-C10-N11-H27 29°; hydrogen bond O15-H···N12 2.02 Å | 0.5 |
| 4 | C1-N2-C4-C5 172°; N2-C4-C5-O6 83°; C4-C5-O6-C7 79°; C5-O6-C7-N8 5°; C9-C10-N11-H27 30°; hydrogen bond O15-H···N12 2.02 Å | 0.6 |
| 5 | C1-N2-C4-C5 169°; N2-C4-C5-O6 -66°; C4-C5-O6-C7 177°; C5-O6-C7-N8 2°; C9-C10-N11-H27 161°; hydrogen bond O15-H···N12 2.02 Å | 1.3 |

O/N=C/[C@@H]1CN[C@H](C(F)(F)F)C1:

| conformer | shape | energy above the lowest (kJ/mol) |
| --- | --- | --- |
| 1 | H13-O1-N2-C3 -180°; N2-C3-C4-C5 -120°; N6-C7-C8-F9 -61° | 0.0 |
| 2 | H13-O1-N2-C3 180°; N2-C3-C4-C5 -125°; N6-C7-C8-F9 177° | 1.7 |
| 3 | H13-O1-N2-C3 180°; N2-C3-C4-C5 121°; N6-C7-C8-F9 179° | 2.4 |
| 4 | H13-O1-N2-C3 -180°; N2-C3-C4-C5 -5°; N6-C7-C8-F9 60° | 3.8 |